Distorted molecules, calculated positions (Å), relaxed positions (Å), forces (kJ/mol/Å, ±0.9) and work on the way back, half of force times distance (kJ/mol). Atoms in the order of the SMILES, hydrogens last

CN(C)/C=N/CB(O)O:

atom x y z x0 y0 z0 Fx Fy Fz work
C1 -0.622 -2.749 -0.859 -0.600 -2.696 -0.977 144.2 342.8 -891.8 63.3
N2 0.273 -1.553 -0.842 0.273 -1.553 -0.842 -52.5 -74.0 120.6 0.0
C3 0.646 -0.888 -2.070 0.646 -0.888 -2.070 -25.5 -34.6 -4.3 0.0
C4 0.167 -0.791 0.287 0.167 -0.791 0.287 16.5 12.1 -12.9 0.0
N5 0.516 0.433 0.346 0.516 0.433 0.346 -0.7 7.1 6.8 0.0
C6 0.420 1.083 1.651 0.420 1.083 1.651 0.5 0.7 -2.1 0.0
B7 -0.225 2.515 1.475 -0.225 2.515 1.475 0.4 -2.0 1.5 0.0
O8 -0.456 2.999 0.227 -0.456 2.999 0.227 -0.1 1.7 -0.7 0.0
O9 -0.532 3.263 2.570 -0.532 3.263 2.570 -1.6 4.5 0.0 0.0
H10 -0.780 -3.134 0.002 -0.780 -3.134 0.002 -88.7 -229.7 545.2 0.0
H11 -1.565 -2.431 -1.423 -1.565 -2.431 -1.423 69.3 -57.6 108.5 0.0
H12 -0.125 -3.447 -1.607 -0.125 -3.447 -1.607 -59.9 33.5 123.5 0.0
H13 -0.179 -0.295 -2.478 -0.179 -0.295 -2.478 -0.9 0.9 -1.1 0.0
H14 0.937 -1.640 -2.802 0.937 -1.640 -2.802 0.1 -0.1 -2.2 0.0
H15 1.481 -0.222 -1.877 1.481 -0.222 -1.877 -1.9 -3.5 5.7 0.0
H16 -0.217 -1.338 1.152 -0.217 -1.338 1.152 0.9 2.0 2.9 0.0
H17 1.428 1.214 2.061 1.428 1.214 2.061 -0.8 -0.2 0.0 0.0
H18 -0.131 0.482 2.386 -0.131 0.482 2.386 -0.1 0.3 -0.2 0.0
H19 -0.166 2.328 -0.404 -0.166 2.328 -0.404 0.0 -1.0 0.0 0.0
H20 -0.893 4.118 2.323 -0.893 4.118 2.323 1.0 -3.2 0.6 0.0

Sum of the work: 63.3 kJ/mol. Energy above the relaxed shape: 57.4 kJ/mol

CC(C)C=C=Cc1ccc(F)cc1:

atom x y z x0 y0 z0 Fx Fy Fz work
C1 -0.044 -2.538 -1.185 -0.063 -2.560 -1.197 -116.2 -123.7 -146.1 3.3
C2 0.668 -1.819 -2.287 0.640 -1.739 -2.265 -40.8 313.6 -26.1 12.8
C3 -0.265 -1.231 -3.430 -0.349 -1.241 -3.317 -491.0 -265.8 422.1 45.8
C4 1.333 -0.566 -1.668 1.391 -0.563 -1.684 196.0 101.8 -79.7 6.5
C5 1.446 -0.268 -0.376 1.423 -0.251 -0.416 -94.5 32.5 11.7 1.1
C6 1.297 0.117 0.934 1.425 0.053 0.863 1573.9 -1317.8 -866.6 173.7
C7 0.546 0.835 1.465 0.430 0.915 1.520 -1640.8 1397.9 907.0 176.0
C8 -0.598 1.548 0.837 -0.603 1.530 0.805 16.8 -22.7 -49.9 1.0
C9 -1.586 2.400 1.508 -1.533 2.334 1.445 108.5 -90.0 7.3 5.6
C10 -1.462 2.538 2.926 -1.422 2.519 2.813 42.6 65.7 -284.6 16.3
F11 -2.223 3.428 3.640 -2.322 3.299 3.437 79.1 -124.2 -67.1 10.9
C12 -0.333 1.921 3.459 -0.417 1.930 3.556 -452.5 372.2 710.6 55.1
C13 0.455 1.124 2.863 0.508 1.126 2.897 785.5 -620.8 -182.2 17.1
H14 -0.863 -1.924 -0.775 -0.796 -1.949 -0.667 62.8 -16.5 21.7 3.5
H15 0.663 -2.945 -0.471 0.642 -2.945 -0.462 -20.6 19.2 33.2 0.4
H16 -0.542 -3.383 -1.706 -0.586 -3.402 -1.648 8.6 8.0 63.5 1.6
H17 1.419 -2.388 -2.786 1.376 -2.373 -2.769 62.2 -64.9 -5.6 -1.9
H18 0.222 -0.621 -4.096 0.152 -0.650 -4.084 95.4 113.3 -163.5 -6.0
H19 -1.147 -0.583 -2.788 -1.111 -0.615 -2.851 233.9 -138.1 -191.1 12.4
H20 -0.934 -2.134 -3.881 -0.848 -2.079 -3.804 178.5 212.4 53.5 15.6
H21 1.931 0.122 -2.447 1.926 0.068 -2.388 -127.8 -134.0 170.9 9.0
H22 2.233 -0.278 1.637 2.207 -0.354 1.493 -215.0 69.7 -162.0 11.8
H23 -0.580 1.313 -0.264 -0.671 1.375 -0.264 -76.3 84.5 97.9 6.1
H24 -2.376 2.937 0.950 -2.333 2.817 0.905 61.8 -55.6 29.0 4.0
H25 -0.323 2.056 4.628 -0.365 2.099 4.621 47.2 -34.4 -221.0 -1.0
H26 1.407 0.453 3.415 1.301 0.656 3.462 -277.0 217.6 -82.9 34.8

Sum of the work: 615.7 kJ/mol. Energy above the relaxed shape: 566.3 kJ/mol

COC(=O)[C@H]1CC[C@@H](C(C)=O)C1=O:

atom x y z x0 y0 z0 Fx Fy Fz work
C1 2.040 3.016 1.860 2.024 3.051 1.895 92.0 301.0 98.4 6.3
O2 1.822 1.691 1.615 1.843 1.648 1.668 374.9 -65.4 26.2 6.0
C3 0.652 1.388 1.365 0.592 1.299 1.349 -807.5 -255.0 -60.1 36.1
O4 -0.365 2.130 1.323 -0.333 2.067 1.302 290.9 -121.2 0.6 8.5
C5 0.494 -0.167 1.164 0.496 -0.167 1.024 124.1 558.2 -453.4 31.9
C6 -0.662 -0.840 1.458 -0.828 -0.835 1.377 -703.8 -234.7 45.3 56.0
C7 -0.818 -2.177 0.552 -0.884 -2.045 0.438 86.0 786.6 -313.4 66.9
C8 -0.259 -1.514 -0.903 -0.337 -1.523 -0.887 -438.3 288.5 353.1 18.6
C9 -1.434 -0.939 -1.802 -1.427 -0.951 -1.799 -310.5 163.8 256.6 -1.7
C10 -0.931 -0.625 -3.260 -1.006 -0.616 -3.201 -506.1 10.5 134.9 23.0
O11 -2.626 -0.623 -1.268 -2.556 -0.797 -1.395 603.3 -172.5 -307.1 55.6
C12 0.724 -0.326 -0.580 0.619 -0.389 -0.488 -1104.6 -922.1 1195.0 142.0
O13 1.367 0.206 -1.234 1.330 0.230 -1.234 1005.7 847.9 -989.7 -8.4
H14 1.372 3.312 2.728 1.394 3.384 2.715 65.0 13.5 -126.5 2.0
H15 3.109 3.082 2.223 3.072 3.172 2.141 -117.9 18.6 -73.0 6.0
H16 1.836 3.606 0.901 1.770 3.609 0.998 33.5 -48.0 160.6 6.6
H17 1.314 -0.587 1.483 1.341 -0.692 1.476 445.6 -219.7 185.9 16.9
H18 -0.882 -1.126 2.494 -0.891 -1.109 2.426 68.9 10.6 4.4 -0.4
H19 -1.576 -0.176 1.233 -1.641 -0.148 1.147 121.0 -88.3 0.0 -5.2
H20 -0.171 -2.863 0.811 -0.241 -2.844 0.812 281.6 -367.3 136.2 -13.3
H21 -1.755 -2.429 0.235 -1.894 -2.430 0.330 -250.2 -91.3 29.6 18.8
H22 0.203 -2.239 -1.354 0.233 -2.250 -1.467 274.5 -358.8 -301.3 23.1
H23 -1.708 0.069 -3.746 -1.800 -0.078 -3.707 73.3 -167.7 27.9 9.5
H24 -0.735 -1.580 -3.696 -0.797 -1.546 -3.733 -5.1 -32.1 -76.9 1.0
H25 -0.117 -0.031 -3.254 -0.084 -0.037 -3.188 303.7 144.9 46.9 6.1

Sum of the work: 512.1 kJ/mol. Energy above the relaxed shape: 502.6 kJ/mol

O=C(O)C/C=N\CBr:

atom x y z x0 y0 z0 Fx Fy Fz work
O1 -0.259 1.248 -2.562 -0.423 1.028 -2.519 -386.5 -466.3 493.1 93.6
C2 -0.951 0.373 -1.728 -0.934 0.293 -1.718 626.4 408.9 -311.2 -12.6
O3 -1.999 -0.230 -2.119 -2.046 -0.418 -1.980 304.6 -261.2 1210.3 101.5
C4 -0.391 -0.095 -0.213 -0.459 0.052 -0.311 11.9 993.8 -416.7 93.1
C5 0.936 0.669 -0.072 0.888 0.661 -0.050 -272.6 -2211.4 2314.2 40.8
N6 1.874 0.445 0.860 1.656 0.430 0.939 -400.3 86.0 49.1 44.9
C7 1.194 -0.392 2.073 1.263 -0.553 1.910 91.6 -60.2 -673.1 62.9
Br8 -0.244 0.096 3.000 -0.179 0.086 3.077 -239.5 167.9 172.9 -2.0
H9 -2.339 -0.181 -2.858 -2.306 -0.199 -2.884 -432.3 165.1 -1150.1 6.3
H10 -0.995 0.553 0.380 -1.196 0.484 0.371 -123.9 -60.9 98.8 14.1
H11 -0.344 -1.032 -0.096 -0.476 -1.020 -0.109 -23.5 -675.8 105.6 -3.2
H12 1.047 1.188 -0.616 1.232 1.384 -0.782 522.7 2054.0 -2190.5 431.5
H13 0.871 -1.243 1.480 0.896 -1.480 1.472 13.4 -53.4 42.1 6.3
H14 1.929 -0.686 2.665 2.083 -0.751 2.587 308.0 -86.7 255.8 16.6

Sum of the work: 893.8 kJ/mol. Energy above the relaxed shape: 790.5 kJ/mol